Conformers, computed (isolated molecules, atoms numbered as in the SMILES, hydrogens last, machine-learned potential, ±0.4 kJ/mol):

O=C(/C=C\c1ccc(C(F)(F)F)cc1)CCl

{"conformer": "1", "shape": "O1-C2-C3-C4 -11°; C3-C4-C5-C6 -35°; C7-C8-C9-F10 71°; O1-C2-C15-Cl16 129°", "delta_e_kj_per_mol": 0.00}
{"conformer": "2", "shape": "O1-C2-C3-C4 9°; C3-C4-C5-C6 -149°; C7-C8-C9-F10 54°; O1-C2-C15-Cl16 -130°", "delta_e_kj_per_mol": 0.15}
{"conformer": "3", "shape": "O1-C2-C3-C4 15°; C3-C4-C5-C6 33°; C7-C8-C9-F10 102°; O1-C2-C15-Cl16 -127°", "delta_e_kj_per_mol": 0.29}
{"conformer": "4", "shape": "O1-C2-C3-C4 140°; C3-C4-C5-C6 131°; C7-C8-C9-F10 140°; O1-C2-C15-Cl16 134°", "delta_e_kj_per_mol": 1.00}
{"conformer": "5", "shape": "O1-C2-C3-C4 127°; C3-C4-C5-C6 141°; C7-C8-C9-F10 123°; O1-C2-C15-Cl16 111°", "delta_e_kj_per_mol": 1.51}

CSCCS(C)(=O)=O

{"conformer": "1", "shape": "C1-S2-C3-C4 -74°; S2-C3-C4-S5 177°; C3-C4-S5-C6 177°", "delta_e_kj_per_mol": 0.00}
{"conformer": "2", "shape": "C1-S2-C3-C4 -71°; S2-C3-C4-S5 176°; C3-C4-S5-C6 69°", "delta_e_kj_per_mol": 0.67}
{"conformer": "3", "shape": "C1-S2-C3-C4 180°; S2-C3-C4-S5 180°; C3-C4-S5-C6 180°", "delta_e_kj_per_mol": 1.43}
{"conformer": "4", "shape": "C1-S2-C3-C4 71°; S2-C3-C4-S5 176°; C3-C4-S5-C6 71°", "delta_e_kj_per_mol": 2.30}
{"conformer": "5", "shape": "C1-S2-C3-C4 175°; S2-C3-C4-S5 -179°; C3-C4-S5-C6 -72°", "delta_e_kj_per_mol": 3.20}

O=Cc1ccc(C(=O)O)s1

{"conformer": "1", "shape": "O1-C2-C3-C4 180°; C5-C6-C7-O8 -1°; C6-C7-O9-H14 -180°", "delta_e_kj_per_mol": 0.00}
{"conformer": "2", "shape": "O1-C2-C3-C4 180°; C5-C6-C7-O8 -180°; C6-C7-O9-H14 180°", "delta_e_kj_per_mol": 0.66}
{"conformer": "3", "shape": "O1-C2-C3-C4 0°; C5-C6-C7-O8 -180°; C6-C7-O9-H14 -180°", "delta_e_kj_per_mol": 3.82}
{"conformer": "4", "shape": "O1-C2-C3-C4 180°; C5-C6-C7-O8 1°; C6-C7-O9-H14 0°", "delta_e_kj_per_mol": 25.20}
{"conformer": "5", "shape": "O1-C2-C3-C4 -180°; C5-C6-C7-O8 177°; C6-C7-O9-H14 -2°", "delta_e_kj_per_mol": 25.73}

C[C@@H]1CCC(=O)[C@@H](Cc2ccccc2)C1

{"conformer": "1", "shape": "C5-C7-C8-C9 -174°; C7-C8-C9-C10 75°", "delta_e_kj_per_mol": 0.00}
{"conformer": "2", "shape": "C5-C7-C8-C9 -77°; C7-C8-C9-C10 -81°", "delta_e_kj_per_mol": 1.96}
{"conformer": "3", "shape": "C5-C7-C8-C9 -80°; C7-C8-C9-C10 91°", "delta_e_kj_per_mol": 2.13}
{"conformer": "4", "shape": "C5-C7-C8-C9 79°; C7-C8-C9-C10 96°", "delta_e_kj_per_mol": 3.54}
{"conformer": "5", "shape": "C5-C7-C8-C9 -63°; C7-C8-C9-C10 -86°", "delta_e_kj_per_mol": 5.12}

C[C@@H]1CCC(=O)[C@H](Cc2ccccc2)C1

{"conformer": "1", "shape": "C5-C7-C8-C9 174°; C7-C8-C9-C10 103°", "delta_e_kj_per_mol": 0.00}
{"conformer": "2", "shape": "C5-C7-C8-C9 80°; C7-C8-C9-C10 88°", "delta_e_kj_per_mol": 2.26}
{"conformer": "3", "shape": "C5-C7-C8-C9 -81°; C7-C8-C9-C10 83°", "delta_e_kj_per_mol": 3.01}

N=C(Cc1ccc(Cl)cc1)C(=O)O

{"conformer": "1", "shape": "N1-C2-C3-C4 0°; C2-C3-C4-C5 89°; N1-C2-C11-O12 180°; C2-C11-O13-H21 0°; hydrogen bond O13-H···N1 1.98 Å", "delta_e_kj_per_mol": 0.00}
{"conformer": "2", "shape": "N1-C2-C3-C4 100°; C2-C3-C4-C5 -85°; N1-C2-C11-O12 176°; C2-C11-O13-H21 1°; hydrogen bond O13-H···N1 1.98 Å", "delta_e_kj_per_mol": 5.85}
{"conformer": "3", "shape": "N1-C2-C3-C4 -102°; C2-C3-C4-C5 75°; N1-C2-C11-O12 -173°; C2-C11-O13-H21 -179°", "delta_e_kj_per_mol": 11.12}
{"conformer": "4", "shape": "N1-C2-C3-C4 102°; C2-C3-C4-C5 112°; N1-C2-C11-O12 -5°; C2-C11-O13-H21 -180°", "delta_e_kj_per_mol": 11.37}